## Calculated heats of reaction (gas phase, 298.15 K, ±0.02 eV)

reaction	type	ΔH (eV)	Gibbs energy of reaction (eV)
OCCCC=C=CCF -> C=CCC=C=CCF + water, O	loss of water	0.402	-0.112
SC=C=CCC1CC1 + water, O -> OC(=CS)CCC1CC1	addition of water to the C=C bond	-1.315	-0.791
SCC=C=CC1CO1 + hydrogen, [H][H] -> SCCC=CC1CO1	hydrogenation of the C=C bond	-1.740	-1.345
C#CC=C=C + hydrogen bromide, Br -> C#CCC(=C)Br	addition of hydrogen bromide to the C=C bond	-1.136	-0.667
C#CC=C=CCC(=O)O + water, O -> C#CCC(O)=CCC(=O)O	addition of water to the C=C bond	-1.236	-0.692
C#CCC=C=CC + hydrogen, [H][H] -> C=CCC=C=CC	hydrogenation of the C#C bond to C=C	-1.771	-1.392
C#CCC=C=CC#N + 1,3-butadiene, C=CC=C -> C#CCC1CC=CCC1=CC#N	Diels-Alder reaction with 1,3-butadiene	-2.480	-1.815
C#CCC=C=C[SiH3] + water, O -> C#CCC=CC(O)[SiH3]	addition of water to the C=C bond	-0.623	-0.114